**Effects of one substituent, computed (gas phase, 298.15 K, machine-learned potential, ±0.02 eV)**

Bond dissociation enthalpy:

substituent,molecule,product,bond dissociation enthalpy (eV)
formyl,O=CCOC(=O)c1cccc(S)c1,O=[C]OCC=O + Sc1c[c]ccc1,4.725
methoxycarbonyl,COC(=O)COC(=O)c1cccc(S)c1,COC(=O)CO[C]=O + Sc1c[c]ccc1,4.720
acetyl,CC(=O)COC(=O)c1cccc(S)c1,CC(=O)CO[C]=O + Sc1c[c]ccc1,4.719
cyano,N#CCOC(=O)c1cccc(S)c1,N#CCO[C]=O + Sc1c[c]ccc1,4.751
ethynyl,C#CCOC(=O)c1cccc(S)c1,C#CCO[C]=O + Sc1c[c]ccc1,4.686
methoxy,COCOC(=O)c1cccc(S)c1,COCO[C]=O + Sc1c[c]ccc1,4.610
nitro,O=C(OC[N+](=O)[O-])c1cccc(S)c1,O=[C]OC[N+](=O)[O-] + Sc1c[c]ccc1,4.805
methyl,CCOC(=O)c1cccc(S)c1,CCO[C]=O + Sc1c[c]ccc1,4.651
methylthio,CSCOC(=O)c1cccc(S)c1,CSCO[C]=O + Sc1c[c]ccc1,4.635
ethyl,CCCOC(=O)c1cccc(S)c1,CCCO[C]=O + Sc1c[c]ccc1,4.651
H,COC(=O)c1cccc(S)c1,CO[C]=O + Sc1c[c]ccc1,4.664
phenyl,O=C(OCc1ccccc1)c1cccc(S)c1,O=[C]OCc1ccccc1 + Sc1c[c]ccc1,4.651
benzyl,O=C(OCCc1ccccc1)c1cccc(S)c1,O=[C]OCCc1ccccc1 + Sc1c[c]ccc1,4.678
trifluoromethyl,O=C(OCC(F)(F)F)c1cccc(S)c1,O=[C]OCC(F)(F)F + Sc1c[c]ccc1,4.735
aminomethyl,NCCOC(=O)c1cccc(S)c1,NCCO[C]=O + Sc1c[c]ccc1,4.647
bromo,O=C(OCBr)c1cccc(S)c1,O=[C]OCBr + Sc1c[c]ccc1,4.707
vinyl,C=CCOC(=O)c1cccc(S)c1,C=CCO[C]=O + Sc1c[c]ccc1,4.657
acetoxy,CC(=O)OCOC(=O)c1cccc(S)c1,CC(=O)OCO[C]=O + Sc1c[c]ccc1,4.679
carbamoyl,NC(=O)COC(=O)c1cccc(S)c1,NC(=O)CO[C]=O + Sc1c[c]ccc1,4.670
isopropyl,CC(C)COC(=O)c1cccc(S)c1,CC(C)CO[C]=O + Sc1c[c]ccc1,4.651
amino,NCOC(=O)c1cccc(S)c1,NCO[C]=O + Sc1c[c]ccc1,4.603
hydroxymethyl,O=C(OCCO)c1cccc(S)c1,O=[C]OCCO + Sc1c[c]ccc1,4.661
methylsulfonyl,CS(=O)(=O)COC(=O)c1cccc(S)c1,CS(=O)(=O)CO[C]=O + Sc1c[c]ccc1,4.734
dimethylamino,CN(C)COC(=O)c1cccc(S)c1,CN(C)CO[C]=O + Sc1c[c]ccc1,4.579
tert-butyl,CC(C)(C)COC(=O)c1cccc(S)c1,CC(C)(C)CO[C]=O + Sc1c[c]ccc1,4.658
carboxy,O=C(O)COC(=O)c1cccc(S)c1,O=[C]OCC(=O)O + Sc1c[c]ccc1,4.726
acetamido,CC(=O)NCOC(=O)c1cccc(S)c1,CC(=O)NCO[C]=O + Sc1c[c]ccc1,4.696
fluoro,O=C(OCF)c1cccc(S)c1,O=[C]OCF + Sc1c[c]ccc1,4.659
hydroxy,O=C(OCO)c1cccc(S)c1,O=[C]OCO + Sc1c[c]ccc1,4.702
cyclopropyl,O=C(OCC1CC1)c1cccc(S)c1,O=[C]OCC1CC1 + Sc1c[c]ccc1,4.644
chloro,O=C(OCCl)c1cccc(S)c1,O=[C]OCCl + Sc1c[c]ccc1,4.636
mercapto,O=C(OCS)c1cccc(S)c1,O=[C]OCS + Sc1c[c]ccc1,4.694

substituent,molecule,product,bond dissociation enthalpy (eV)
methoxy,CON1CCN(S)CC1,CON1C[CH]N(S)CC1 + [H],4.108
vinyl,C=CN1CCN(S)CC1,C=CN1C[CH]N(S)CC1 + [H],4.200
chloro,SN1CCN(Cl)CC1,SN1[CH]CN(Cl)CC1 + [H],4.086
fluoro,FN1CCN(S)CC1,FN1C[CH]N(S)CC1 + [H],4.110
ethyl,CCN1CCN(S)CC1,CCN1C[CH]N(S)CC1 + [H],4.113
phenyl,SN1CCN(c2ccccc2)CC1,SN1[CH]CN(c2ccccc2)CC1 + [H],4.116
nitro,O=[N+]([O-])N1CCN(S)CC1,O=[N+]([O-])N1C[CH]N(S)CC1 + [H],4.116
acetyl,CC(=O)N1CCN(S)CC1,CC(=O)N1C[CH]N(S)CC1 + [H],4.095
methyl,CN1CCN(S)CC1,CN1C[CH]N(S)CC1 + [H],4.022
carboxy,O=C(O)N1CCN(S)CC1,O=C(O)N1C[CH]N(S)CC1 + [H],4.125
cyclopropyl,SN1CCN(C2CC2)CC1,SN1[CH]CN(C2CC2)CC1 + [H],4.113
H,SN1CCNCC1,SN1[CH]CNCC1 + [H],4.018
aminomethyl,NCN1CCN(S)CC1,NCN1C[CH]N(S)CC1 + [H],4.114
tert-butyl,CC(C)(C)N1CCN(S)CC1,CC(C)(C)N1C[CH]N(S)CC1 + [H],4.113
hydroxy,ON1CCN(S)CC1,ON1C[CH]N(S)CC1 + [H],4.105
hydroxymethyl,OCN1CCN(S)CC1,OCN1C[CH]N(S)CC1 + [H],4.113
carbamoyl,NC(=O)N1CCN(S)CC1,NC(=O)N1C[CH]N(S)CC1 + [H],4.202
acetoxy,CC(=O)ON1CCN(S)CC1,CC(=O)ON1C[CH]N(S)CC1 + [H],4.079
ethynyl,C#CN1CCN(S)CC1,C#CN1C[CH]N(S)CC1 + [H],4.118
dimethylamino,CN(C)N1CCN(S)CC1,CN(C)N1C[CH]N(S)CC1 + [H],4.124
methylsulfonyl,CS(=O)(=O)N1CCN(S)CC1,CS(=O)(=O)N1C[CH]N(S)CC1 + [H],4.177
acetamido,CC(=O)NN1CCN(S)CC1,CC(=O)NN1C[CH]N(S)CC1 + [H],4.106
amino,NN1CCN(S)CC1,NN1C[CH]N(S)CC1 + [H],4.117
trifluoromethyl,FC(F)(F)N1CCN(S)CC1,FC(F)(F)N1C[CH]N(S)CC1 + [H],4.125
bromo,SN1CCN(Br)CC1,SN1[CH]CN(Br)CC1 + [H],4.058
mercapto,SN1CCN(S)CC1,SN1[CH]CN(S)CC1 + [H],4.111
isopropyl,CC(C)N1CCN(S)CC1,CC(C)N1C[CH]N(S)CC1 + [H],4.117
methoxycarbonyl,COC(=O)N1CCN(S)CC1,COC(=O)N1C[CH]N(S)CC1 + [H],4.123
methylthio,CSN1CCN(S)CC1,CSN1C[CH]N(S)CC1 + [H],4.123
cyano,N#CN1CCN(S)CC1,N#CN1C[CH]N(S)CC1 + [H],4.121
formyl,O=CN1CCN(S)CC1,O=CN1C[CH]N(S)CC1 + [H],4.130
benzyl,SN1CCN(Cc2ccccc2)CC1,SN1[CH]CN(Cc2ccccc2)CC1 + [H],4.111

Proton affinity:

substituent,molecule,product,proton affinity (eV)
ethynyl,C#CCC(C)(O)C#N,C#CCC(C)(O)C#[NH+],8.225
isopropyl,CC(C)CC(C)(O)C#N,CC(C)CC(C)(O)C#[NH+],8.349
H,CC(C)(O)C#N,CC(C)(O)C#[NH+],8.190
phenyl,CC(O)(C#N)Cc1ccccc1,CC(O)(C#[NH+])Cc1ccccc1,8.369
amino,CC(O)(C#N)CN,CC(O)(C#[NH+])CN,8.295
chloro,CC(O)(C#N)CCl,CC(O)(C#[NH+])CCl,8.104
nitro,CC(O)(C#N)C[N+](=O)[O-],CC(O)(C#[NH+])C[N+](=O)[O-],7.974
phenoxy,CC(O)(C#N)COc1ccccc1,CC(O)(C#[NH+])COc1ccccc1,8.325